## Calculated heats of reaction (isolated molecules, 298.15 K, from a machine-learned potential, ±0.6 kcal/mol)

reaction	type	reaction enthalpy (kcal/mol)	Gibbs energy of reaction (kcal/mol)	log10 K
CSC1CCCOC1 + OO → CS(=O)C1CCCOC1 + O	oxidation of the sulfur atom with hydrogen peroxide	-51.1	-49.5	36.3
CSC1CCCOC1 + ClCl → CSC1CCC(Cl)OC1 + Cl	chlorination of a saturated carbon	-33.6	-32.9	24.1
CSC1CCCOC1 + ClCl → ClCSC1CCCOC1 + Cl	chlorination of a saturated carbon	-27.4	-26.6	19.5
C=NOC(C)=O + C → C=NOC=O + CC	exchange of groups with methane	8.3	7.7	-5.6
C=NOC(C)=O + ClCl → C=NOC(=O)CCl + Cl	chlorination of a saturated carbon	-22.6	-22.1	16.2
C=NOC(C)=O + [H][H] → CNOC(C)=O	hydrogenation of the C=N bond	-21.9	-14.0	10.3
CC#CCC(N)P(C)C + C → C#CC + CCC(N)P(C)C	exchange of groups with methane	7.3	7.0	-5.1
CC#CCC(N)P(C)C + C → CC#CCC + CP(C)CN	exchange of groups with methane	6.1	3.7	-2.7
CC#CCC(N)P(C)C + ClCl → CP(C)C(N)CC#CCCl + Cl	chlorination of a saturated carbon	-24.0	-22.7	16.6
CC#CCC(N)P(C)C + ClCl → CC#CC(Cl)C(N)P(C)C + Cl	chlorination of a saturated carbon	-27.8	-26.8	19.7
CC=C[Si](C)(C)C + [H][H] → CCC[Si](C)(C)C	hydrogenation of the C=C bond	-27.1	-18.5	13.6
CC=C[Si](C)(C)C + O → CCC(O)[Si](C)(C)C	addition of water to the C=C bond	-3.7	7.5	-5.5
CC=C[Si](C)(C)C + BrBr → CC(Br)C(Br)[Si](C)(C)C	addition of bromine to the C=C bond	-27.9	-15.4	11.3
CC=C[Si](C)(C)C + ClCl → C[Si](C)(C)C=CCCl + Cl	chlorination of a saturated carbon	-26.4	-26.1	19.1
O=CC1CC(=O)N1 + CN → CN=CC1CC(=O)N1 + O	imine formation with methylamine	-6.5	-4.8	3.5
O=CC1CC(=O)N1 + C#N → N#CC(O)C1CC(=O)N1	addition of hydrogen cyanide to the carbonyl group	-15.5	-3.9	2.9
O=CC1CC(=O)N1 + [H][H] → O=C1CC(CO)N1	hydrogenation of the C=O bond	-20.1	-10.7	7.9
O=CC1CC(=O)N1 + CO → COC(O)C1CC(=O)N1	addition of methanol to the carbonyl group	-15.7	-2.3	1.7
c1nc2cnnnc2s1 + O[N+](=O)[O-] → O=[N+]([O-])c1nnnc2scnc12 + O	nitration of the aromatic ring with nitric acid	-19.6	-18.6	13.6
c1nc2cnnnc2s1 + ClCl → Clc1nnnc2scnc12 + Cl	chlorination of the aromatic ring	-28.0	-27.6	20.2
c1nc2cnnnc2s1 + O[N+](=O)[O-] → O=[N+]([O-])c1nc2cnnnc2s1 + O	nitration of the aromatic ring with nitric acid	-20.2	-19.0	13.9
c1nc2cnnnc2s1 + ClCl → Clc1nc2cnnnc2s1 + Cl	chlorination of the aromatic ring	-26.9	-26.5	19.4
CN(C)C(=N)CC(F)F + ClCl → CN(CCl)C(=N)CC(F)F + Cl	chlorination of a saturated carbon	-32.6	-32.1	23.5
CN(C)C(=N)CC(F)F + [H][H] → CN(C)C(N)CC(F)F	hydrogenation of the C=N bond	-15.1	-6.1	4.5
CN(C)C(=N)CC(F)F + C → CCC(F)F + CN(C)C=N	exchange of groups with methane	2.2	-0.5	0.3
CN(C)C(=N)CC(F)F + ClCl → CN(C)C(=N)C(Cl)C(F)F + Cl	chlorination of a saturated carbon	-24.8	-24.3	17.8
CC(O)CCN + ClCl → CC(O)CC(N)Cl + Cl	chlorination of a saturated carbon	-35.4	-34.8	25.5
CC(O)CCN + ClCl → NCCC(O)CCl + Cl	chlorination of a saturated carbon	-28.9	-28.4	20.8
CC(O)CCN → CC=CCN + O	loss of water	13.4	1.2	-0.9
CC(O)CCN → C=CCCN + O	loss of water	15.0	3.1	-2.3
Nc1cn(C(=O)O)nn1 + CN → CNC(=O)n1cc(N)nn1 + O	condensation of the acid with methylamine	-11.4	-11.2	8.2
Nc1cn(C(=O)O)nn1 + ClCl → Nc1nnn(C(=O)O)c1Cl + Cl	chlorination of the aromatic ring	-22.0	-21.7	15.9
Nc1cn(C(=O)O)nn1 + O[N+](=O)[O-] → Nc1nnn(C(=O)O)c1[N+](=O)[O-] + O	nitration of the aromatic ring with nitric acid	-18.4	-17.5	12.8
Nc1cn(C(=O)O)nn1 + CO → COC(=O)n1cc(N)nn1 + O	esterification with methanol	-2.6	-1.8	1.3
O=S(=O)(CS)NCF + ClCl → O=S(=O)(NCF)C(S)Cl + Cl	chlorination of a saturated carbon	-22.0	-21.4	15.7
O=S(=O)(CS)NCF + ClCl → O=S(=O)(CS)NC(F)Cl + Cl	chlorination of a saturated carbon	-27.7	-27.0	19.8
OCC1C=CCCC1 → O=CC1C=CCCC1 + [H][H]	loss of hydrogen from the alcohol	17.4	8.6	-6.3
OCC1C=CCCC1 + [H][H] → OCC1CCCCC1	hydrogenation of the C=C bond	-27.9	-19.1	14.0
OCC1C=CCCC1 + O → OCC1CCCC(O)C1	addition of water to the C=C bond	-10.5	0.8	-0.6
OCC1C=CCCC1 + Br → OCC1CCCC(Br)C1	addition of hydrogen bromide to the C=C bond	-18.2	-7.4	5.4
CN(C)C=CB(O)O + O → CN(C)C(O)CB(O)O	addition of water to the C=C bond	-9.2	3.2	-2.4
CN(C)C=CB(O)O + O → CN(C)CC(O)B(O)O	addition of water to the C=C bond	-1.2	10.8	-7.9
CN(C)C=CB(O)O + Cl → CN(C)CC(Cl)B(O)O	addition of hydrogen chloride to the C=C bond	-4.0	7.4	-5.4
CN(C)C=CB(O)O + C=CC=C → CN(C)C1CC=CCC1B(O)O	Diels-Alder reaction with 1,3-butadiene	-31.6	-15.2	11.1